Distorted molecules: calculated positions (Å) and forces (kcal/mol/Å, ±0.2); atoms in the order of the SMILES, hydrogens last

C=CC/C=C/OCC(=C)C1CC1:

Energy above the relaxed shape: 6.1 kcal/mol

{"atoms": ["C", "C", "C", "C", "C", "O", "C", "C", "C", "C", "C", "C", "H", "H", "H", "H", "H", "H", "H", "H", "H", "H", "H", "H", "H", "H", "H", "H"],
 "positions": [[0.889, 1.218, 2.642], [2.197, 1.124, 2.381], [2.822, 0.298, 1.285], [1.763, -0.306, 0.35], [1.609, -1.639, 0.278], [0.739, -2.334, -0.484], [-0.044, -1.603, -1.391], [-1.266, -0.939, -0.853], [-1.633, -1.082, 0.43], [-1.963, -0.035, -1.781], [-2.876, 1.086, -1.344], [-1.538, 1.442, -1.941], [0.17, 0.695, 2.085], [0.553, 1.847, 3.447], [2.886, 1.689, 2.999], [3.48, 0.911, 0.667], [3.404, -0.498, 1.738], [1.117, 0.357, -0.207], [2.159, -2.336, 0.875], [0.574, -0.816, -1.916], [-0.321, -2.279, -2.167], [-1.071, -1.725, 1.103], [-2.482, -0.625, 0.843], [-2.222, -0.494, -2.696], [-3.006, 1.194, -0.27], [-3.797, 1.24, -1.946], [-1.497, 1.889, -2.886], [-0.801, 1.78, -1.21]],
 "forces": [[26.9, 11.3, 10.6], [-0.5, 3.4, -1.2], [-32.7, -2.2, -16.9], [17.2, -13.5, 15.5], [-4.3, 19.9, 0.7], [-9.4, -4.1, -5.7], [19.3, 29.4, -17.8], [-3.0, 8.7, 36.2], [26.1, -20.5, -10.8], [1.7, 28.4, -1.7], [-14.4, -9.4, -7.0], [-1.9, -24.5, 47.6], [-19.1, -14.0, -15.2], [-2.5, 1.9, 3.6], [0.9, 0.1, 0.2], [4.3, 1.4, 6.0], [5.7, -3.5, -0.9], [2.2, 1.9, 0.1], [10.4, -2.1, 6.9], [-8.4, -14.8, 13.4], [-6.3, -17.1, -12.6], [-0.2, 2.7, -5.2], [-23.3, 14.7, 6.2], [-7.3, -8.6, -21.5], [0.7, 4.0, -7.4], [20.3, -1.7, 12.7], [1.4, 9.1, -27.6], [-3.8, -0.8, -8.3]]}

C=C[C@H](N/C=C\C(=O)OC)c1cccs1:

Energy above the relaxed shape: 230.8 kcal/mol

{"atoms": ["C", "C", "C", "N", "C", "C", "C", "O", "O", "C", "C", "C", "C", "C", "S", "H", "H", "H", "H", "H", "H", "H", "H", "H", "H", "H", "H", "H"],
 "positions": [[-2.058, -1.8, 0.142], [-0.917, -2.356, 0.576], [0.505, -1.593, 0.714], [0.062, -0.091, 0.734], [-0.144, 0.498, 1.848], [-0.866, 1.93, 1.837], [-1.064, 2.592, 0.699], [-0.49, 2.357, -0.421], [-1.348, 3.89, 0.727], [-1.616, 4.555, -0.215], [1.291, -1.837, -0.224], [1.306, -2.287, -1.5], [2.315, -2.65, -2.247], [3.585, -2.29, -1.187], [3.086, -1.63, 0.062], [-2.192, -0.601, 0.056], [-2.982, -2.436, 0.014], [-0.88, -3.475, 0.348], [0.896, -1.821, 1.711], [-0.105, 0.502, -0.209], [-0.241, 0.065, 2.81], [-0.96, 2.221, 2.738], [-1.945, 5.554, -0.096], [-1.948, 4.016, -1.066], [-0.563, 4.739, -0.803], [0.286, -2.658, -1.902], [2.636, -3.183, -3.034], [4.54, -2.319, -1.656]],
 "forces": [[-25.7, 56.9, 12.6], [23.8, -27.6, -42.2], [-255.8, 73.4, 196.3], [27.4, -27.1, -51.5], [-102.6, 151.8, -15.4], [70.3, -191.0, -53.2], [97.7, 58.8, -114.9], [-31.9, -63.9, 6.4], [-11.4, -132.9, 327.5], [59.0, 149.2, -294.5], [270.4, -44.6, -191.9], [-170.6, -51.2, -36.5], [155.1, 55.1, 130.4], [-24.5, -80.6, -224.8], [-71.4, 62.7, 148.5], [4.7, -71.1, 6.6], [29.8, 19.9, -2.3], [7.5, 32.2, 25.5], [-3.0, 7.6, -0.4], [12.1, -21.3, 55.5], [18.3, -21.4, 12.7], [-28.2, 59.1, 135.1], [-24.7, 14.0, 14.9], [-41.6, -8.4, -18.6], [-30.1, 12.1, 15.5], [28.6, 23.5, 14.3], [0.3, -35.3, -66.3], [16.8, 0.0, 10.8]]}